Conformers, calculated (isolated molecules, atoms numbered as in the SMILES, hydrogens last, ±0.1 kcal/mol):

**CC(C)[C@H]1CSC[C@H](/C=N\O)C[C@H]1OC(F)(F)F**

| conformer | shape | relative energy (kcal/mol) |
| --- | --- | --- |
| 1 | C1-C2-C4-C5 167°; C7-C8-C9-N10 150°; C9-N10-O11-H33 -178°; C12-C13-O14-C15 -95°; C13-O14-C15-F16 -64° | 0.00 |
| 2 | C1-C2-C4-C5 78°; C7-C8-C9-N10 151°; C9-N10-O11-H33 -178°; C12-C13-O14-C15 -92°; C13-O14-C15-F16 -64° | 0.43 |
| 3 | C1-C2-C4-C5 55°; C7-C8-C9-N10 159°; C9-N10-O11-H33 180°; C12-C13-O14-C15 -135°; C13-O14-C15-F16 -59° | 1.30 |
| 4 | C1-C2-C4-C5 -175°; C7-C8-C9-N10 77°; C9-N10-O11-H33 178°; C12-C13-O14-C15 -112°; C13-O14-C15-F16 -60° | 1.60 |
| 5 | C1-C2-C4-C5 -82°; C7-C8-C9-N10 155°; C9-N10-O11-H33 180°; C12-C13-O14-C15 -107°; C13-O14-C15-F16 -61° | 2.48 |

**CC(C)COC(=O)C(N)N**

| conformer | shape | relative energy (kcal/mol) |
| --- | --- | --- |
| 1 | C1-C2-C4-O5 -61°; C2-C4-O5-C6 -84°; C4-O5-C6-O7 -2°; O5-C6-C8-N9 -93°; C6-C8-N9-H21 -51° | 0.00 |
| 2 | C1-C2-C4-O5 -57°; C2-C4-O5-C6 -81°; C4-O5-C6-O7 -2°; O5-C6-C8-N9 -52°; C6-C8-N9-H21 60° | 0.08 |
| 3 | C1-C2-C4-O5 63°; C2-C4-O5-C6 180°; C4-O5-C6-O7 0°; O5-C6-C8-N9 -142°; C6-C8-N9-H21 -46° | 0.38 |
| 4 | C1-C2-C4-O5 -174°; C2-C4-O5-C6 -175°; C4-O5-C6-O7 -1°; O5-C6-C8-N9 -52°; C6-C8-N9-H21 176° | 0.39 |
| 5 | C1-C2-C4-O5 -58°; C2-C4-O5-C6 -82°; C4-O5-C6-O7 -2°; O5-C6-C8-N9 -106°; C6-C8-N9-H21 177° | 0.59 |

**O=S(=O)(Nc1ccn[nH]1)[C@H]1C[C@H]2CCSC[C@@H]2C1**

| conformer | shape | relative energy (kcal/mol) |
| --- | --- | --- |
| 1 | O1-S2-N4-C5 -40°; S2-N4-C5-C6 -138°; O1-S2-C10-C11 48°; C11 on C12 equatorial; C18 on C17 equatorial; hydrogen bond N9-H···O1 2.22 Å | 0.00 |
| 2 | O1-S2-N4-C5 37°; S2-N4-C5-C6 140°; O1-S2-C10-C11 -179°; C11 on C12 equatorial; C18 on C17 equatorial; hydrogen bond N9-H···O1 2.20 Å | 0.25 |
| 3 | O1-S2-N4-C5 45°; S2-N4-C5-C6 133°; O1-S2-C10-C11 -53°; C11 on C12 equatorial; C18 on C17 equatorial; hydrogen bond N9-H···O1 2.26 Å | 0.53 |